Tautomers (computed, gas phase, 298.15 K, from a machine-learned potential, ±0.014 eV)

tautomer A,tautomer B,ΔH (A to B) (eV),ΔG (A to B) (eV)
CC(N=O)C1CC1,CC(=NO)C1CC1,-0.770,-0.747
Brc1nc[nH]n1,Brc1nnc[nH]1,0.261,0.255
Brc1nc[nH]n1,Brc1ncn[nH]1,-0.002,-0.003
CC=C=CS,CC=CC=S,-0.730,-0.692
O=CC1NC1[N+](=O)[O-],O=[N+]([O-])C1NC1=CO,0.838,0.828
O=CC1NC1[N+](=O)[O-],[O-][N+](O)=C1NC1=CO,2.133,2.087
O=CC1NC1[N+](=O)[O-],O=CC1NC1=[N+]([O-])O,1.363,1.331